## Calculated tautomeric equilibria (isolated molecules, 298.15 K, ±1.7 kJ/mol)

tautomer A,tautomer B,ΔH (A to B) (kJ/mol),ΔG (A to B) (kJ/mol)
C=CC=C(O)N(C)CN,C=CCC(=O)N(C)CN,-67,-74